# Geometry and vibrations, calculated (isolated molecules, Å, at the energy minimum)

## O=C(O[C@H]1CCC[C@H]1[N+](=O)[O-])c1cccc(S(=O)(=O)C/C=N\O)c1, C14H16N2O7S

40
O=C(O[C@H]1CCC[C@H]1[N+](=O)[O-])c1cccc(S(=O)(=O)C/C=N\O)c1 C14H16N2O7S
O -1.778 0.714 -2.525
C -1.056 0.613 -1.567
O 0.076 -0.114 -1.553
C 0.375 -0.864 -2.740
C 1.121 -0.007 -3.745
C 2.525 0.168 -3.134
C 2.722 -1.023 -2.164
C 1.451 -1.853 -2.306
N 1.013 -2.573 -1.061
O 0.094 -3.364 -1.211
O 1.562 -2.325 -0.002
C -1.295 1.248 -0.245
C -2.425 2.049 -0.079
C -2.694 2.631 1.153
C -1.846 2.402 2.232
C -0.724 1.602 2.050
S 0.328 1.235 3.415
O 1.648 0.995 2.909
O 0.097 2.204 4.443
C -0.302 -0.332 4.005
C -0.254 -1.385 2.947
N -1.256 -1.817 2.283
O -2.444 -1.177 2.655
C -0.428 1.029 0.821
H -0.534 -1.327 -3.113
H 0.600 0.928 -3.935
H 1.172 -0.556 -4.687
H 3.289 0.193 -3.907
H 2.587 1.105 -2.587
H 3.605 -1.613 -2.393
H 2.810 -0.683 -1.136
H 1.533 -2.635 -3.056
H -3.080 2.202 -0.925
H -3.565 3.257 1.276
H -2.036 2.839 3.202
H -1.310 -0.162 4.371
H 0.365 -0.571 4.834
H 0.691 -1.832 2.669
H -3.091 -1.621 2.102
H 0.454 0.418 0.703

Harmonic vibrations (cm^-1): 19, 21, 25, 37, 38, 45, 53, 62, 71, 91, 115, 138, 172, 181, 191, 232, 241, 256, 294, 315, 321, 333, 373, 403, 417, 423, 440, 458, 471, 508, 513, 544, 595, 604, 660, 664, 685, 695, 722, 752, 763, 777, 799, 814, 836, 854, 888, 896, 909, 920, 928, 931, 950, 970, 973, 976, 1014, 1016, 1029, 1035, 1054, 1074, 1101, 1118, 1151, 1161, 1181, 1182, 1189, 1199, 1231, 1259, 1260, 1286, 1298, 1307, 1321, 1328, 1332, 1337, 1343, 1353, 1377, 1381, 1393, 1399, 1407, 1446, 1453, 1491, 1500, 1514, 1523, 1610, 1630, 1647, 1698, 1786, 3060, 3076, 3081, 3094, 3115, 3121, 3135, 3138, 3152, 3162, 3197, 3202, 3208, 3216, 3225, 3839
Zero-point energy: 191.3 kcal/mol
Entropy at 298.15 K (vibrations below 60 cm^-1 counted as 60): 669.7 J/(mol K)
Rotational constants (GHz): 0.342, 0.164, 0.146

## O=C(O)[C@H](Cc1ccncc1)c1ccc(Cl)cc1, C14H12ClNO2

30
O=C(O)[C@H](Cc1ccncc1)c1ccc(Cl)cc1 C14H12ClNO2
O -0.918 -0.474 3.473
C -1.438 -0.797 2.436
O -2.724 -1.182 2.351
C -0.762 -0.795 1.085
C 0.731 -1.129 1.240
C 1.401 -1.217 -0.101
C 2.094 -0.142 -0.646
C 2.647 -0.263 -1.916
N 2.555 -1.363 -2.666
C 1.890 -2.394 -2.136
C 1.304 -2.369 -0.877
C -0.970 0.549 0.419
C -1.428 0.618 -0.893
C -1.565 1.841 -1.539
C -1.240 3.004 -0.855
Cl -1.405 4.533 -1.648
C -0.785 2.961 0.457
C -0.650 1.731 1.087
H -3.091 -1.112 3.242
H -1.244 -1.557 0.471
H 1.200 -0.363 1.856
H 0.828 -2.077 1.770
H 2.200 0.783 -0.095
H 3.188 0.566 -2.354
H 1.826 -3.283 -2.750
H 0.784 -3.244 -0.508
H -1.672 -0.293 -1.424
H -1.916 1.895 -2.558
H -0.542 3.879 0.972
H -0.298 1.693 2.110

Harmonic vibrations (cm^-1): 21, 31, 38, 40, 71, 78, 128, 159, 164, 257, 267, 332, 347, 366, 384, 389, 415, 463, 520, 544, 585, 595, 638, 658, 669, 679, 728, 757, 768, 807, 828, 843, 844, 853, 885, 958, 963, 975, 986, 990, 1003, 1009, 1036, 1056, 1091, 1106, 1121, 1124, 1152, 1184, 1201, 1218, 1238, 1247, 1266, 1281, 1305, 1323, 1350, 1356, 1373, 1413, 1445, 1446, 1493, 1530, 1532, 1611, 1622, 1645, 1649, 1809, 3057, 3078, 3115, 3167, 3172, 3180, 3183, 3184, 3192, 3212, 3214, 3762
Zero-point energy: 145.5 kcal/mol
Entropy at 298.15 K (vibrations below 60 cm^-1 counted as 60): 535.0 J/(mol K)
Rotational constants (GHz): 0.411, 0.304, 0.198

## FC(F)Nc1ccco1, C5H5F2NO

14
FC(F)Nc1ccco1 C5H5F2NO
F 0.033 -1.740 -2.938
C 0.471 -1.064 -1.858
F 1.483 -1.826 -1.333
N -0.600 -0.886 -0.973
C -0.378 -0.050 0.116
C 0.739 0.454 0.698
C 0.269 1.346 1.720
C -1.081 1.291 1.683
O -1.499 0.449 0.691
H 0.900 -0.110 -2.152
H -1.094 -1.743 -0.769
H 1.754 0.195 0.457
H 0.863 1.932 2.398
H -1.859 1.751 2.261

Harmonic vibrations (cm^-1): 45, 78, 134, 290, 348, 381, 552, 566, 607, 641, 673, 737, 800, 819, 874, 899, 983, 1028, 1042, 1099, 1136, 1178, 1223, 1272, 1287, 1372, 1390, 1433, 1524, 1563, 1658, 3137, 3264, 3277, 3300, 3566
Zero-point energy: 63.2 kcal/mol
Entropy at 298.15 K (vibrations below 60 cm^-1 counted as 60): 369.2 J/(mol K)
Rotational constants (GHz): 4.694, 0.937, 0.812

## C=CCc1cccc(/C=C\C(F)(F)F)c1, C12H11F3

26
C=CCc1cccc(/C=C\C(F)(F)F)c1 C12H11F3
C 2.120 2.632 0.566
C 1.949 2.530 -0.751
C 1.427 1.322 -1.481
C 1.096 0.158 -0.590
C 2.087 -0.740 -0.196
C 1.789 -1.782 0.674
C 0.496 -1.938 1.154
C -0.518 -1.067 0.749
C -1.868 -1.272 1.292
C -3.064 -1.068 0.729
C -3.343 -0.632 -0.674
F -3.305 0.705 -0.818
F -2.497 -1.144 -1.570
F -4.576 -1.018 -1.030
C -0.198 -0.014 -0.111
H 2.500 3.543 1.004
H 1.887 1.814 1.235
H 2.197 3.378 -1.380
H 2.168 1.017 -2.224
H 0.538 1.614 -2.046
H 3.098 -0.612 -0.560
H 2.565 -2.469 0.982
H 0.264 -2.745 1.837
H -1.891 -1.658 2.305
H -3.961 -1.250 1.302
H -0.960 0.697 -0.399

Harmonic vibrations (cm^-1): 22, 34, 56, 70, 107, 124, 156, 186, 263, 287, 304, 365, 430, 441, 485, 491, 521, 557, 563, 579, 616, 663, 712, 734, 751, 780, 819, 853, 905, 928, 937, 940, 948, 981, 994, 999, 1018, 1023, 1081, 1113, 1160, 1168, 1187, 1188, 1209, 1239, 1264, 1312, 1326, 1336, 1352, 1368, 1451, 1454, 1478, 1486, 1525, 1631, 1657, 1691, 1704, 3029, 3065, 3145, 3154, 3155, 3175, 3181, 3202, 3204, 3210, 3241
Zero-point energy: 125.5 kcal/mol
Entropy at 298.15 K (vibrations below 60 cm^-1 counted as 60): 492.9 J/(mol K)
Rotational constants (GHz): 0.967, 0.363, 0.304